Calculated reaction thermochemistry (gas phase, 298.15 K, ±2 kJ/mol)

| reaction | ΔH (kJ/mol) |
| --- | --- |
| CCBCC(C)(C)Br -> C=C(C)CBCC + Br (hydrogen bromide) | 79 |
| C=C(C)CBCCCl + Cl (hydrogen chloride) -> C=C(C)CBCC + ClCl (chlorine) | 126 |
| C=C(C)CBC + CC (ethane) -> C=C(C)CBCC + C (methane) | -2 |
| CCBCC(C)CCl -> C=C(C)CBCC + Cl (hydrogen chloride) | 53 |
| CCBCC1(C)CC=CCC1 -> C=C(C)CBCC + C=CC=C (1,3-butadiene) | 157 |
| CCBCC(C)(C)O -> C=C(C)CBCC + O (water) | 51 |
| C=C(C)CBC(C)Cl + Cl (hydrogen chloride) -> C=C(C)CBCC + ClCl (chlorine) | 131 |
| CCBCC(C)C -> C=C(C)CBCC + [H][H] (hydrogen) | 116 |
| CC(C)(C)COCCCl -> C=COCC(C)(C)C + Cl (hydrogen chloride) | 42 |
| CC(C)(C)COC1CC=CCC1 -> C=COCC(C)(C)C + C=CC=C (1,3-butadiene) | 155 |
| C=COCC(C)(C)CCl + Cl (hydrogen chloride) -> C=COCC(C)(C)C + ClCl (chlorine) | 121 |
| C=COCC + CC(C)C (isobutane) -> C=COCC(C)(C)C + C (methane) | -22 |
| CC(C)(C)COCCBr -> C=COCC(C)(C)C + Br (hydrogen bromide) | 51 |
| CC(C)(C)COCCO -> C=COCC(C)(C)C + O (water) | 24 |
| CC(Br)OCC(C)(C)C -> C=COCC(C)(C)C + Br (hydrogen bromide) | 80 |
| CC(O)OCC(C)(C)C -> C=COCC(C)(C)C + O (water) | 67 |